**Interaction energies, calculated (gas phase, molecules kept rigid in the shapes that they have in contact, zero with the same shapes far apart, ±0.1 kcal/mol)**

FC(F)[C@@H](F)Cl and dimethyl ether, COC, C···O:

distance (Å): energy (kcal/mol)
- 2.64: -3.0
- 2.84: -5.7
- 3.04: -6.3
- 3.24: -6.0
- 3.44: -5.3
- 3.74: -4.1
- 4.04: -3.2
- 4.54: -2.0
- 5.04: -1.4
- 6.04: -0.7
- 7.04: -0.4
- 9.04: -0.2

C=CCOC#N and c1cnc[nH]1, C···N:

- 2.75: -4.5
- 2.95: -7.7
- 3.15: -8.5
- 3.35: -8.1
- 3.55: -7.2
- 3.85: -5.8
- 4.15: -4.5
- 4.65: -3.0
- 5.15: -2.1
- 6.15: -1.1
- 7.15: -0.7
- 9.15: -0.3

C/C(O)=C/F and aniline, Nc1ccccc1, H···N:

- 1.48: -3.1
- 1.68: -8.1
- 1.88: -9.2
- 2.08: -8.6
- 2.28: -7.4
- 2.58: -5.5
- 2.88: -4.0
- 3.38: -2.3
- 3.88: -1.3
- 4.88: -0.5
- 5.88: -0.2
- 7.88: 0.0

S[C@@H]1CCN=N1 and dimethyl sulfide, CSC, S···S:

- 3.40: -4.5
- 3.60: -6.7
- 3.80: -7.2
- 4.00: -6.8
- 4.20: -6.1
- 4.50: -4.9
- 4.80: -3.8
- 5.30: -2.4
- 5.80: -1.6
- 6.80: -0.7
- 7.80: -0.3
- 9.80: -0.1

C#CC[C@@H]1CS1 and methyl formate, COC=O, S···C:

- 3.31: -3.8
- 3.51: -5.6
- 3.71: -6.0
- 3.91: -5.8
- 4.11: -5.2
- 4.41: -4.2
- 4.71: -3.2
- 5.21: -2.1
- 5.71: -1.3
- 6.71: -0.6
- 7.71: -0.3
- 9.71: -0.1

C/N=N/COC and hydrogen bromide, Br, N···Br:

- 2.93: -3.3
- 3.13: -6.1
- 3.33: -6.8
- 3.53: -6.4
- 3.73: -5.6
- 4.03: -4.3
- 4.33: -3.1
- 4.83: -1.7
- 5.33: -1.0
- 6.33: -0.3
- 7.33: -0.1
- 9.33: 0.0